Bond dissociation enthalpies, calculated (gas phase, 298.15 K, from a machine-learned potential, ±2 kJ/mol)

**CCc1cccc(NCBr)c1**

| bond | radicals formed | bond dissociation enthalpy (kJ/mol) |
| --- | --- | --- |
| C-Br | [CH2]Nc1cccc(CC)c1 + [Br] (bromine atom) | 274.8 |
| C-N | CCc1cccc([NH])c1 + [CH2]Br | 320.5 |
| C-C | [CH3] (methyl radical) + [CH2]c1cccc(NCBr)c1 | 325.5 |
| C-H | C[CH]c1cccc(NCBr)c1 + [H] (hydrogen atom) | 365.4 |
| N-H | CCc1cccc([N]CBr)c1 + [H] (hydrogen atom) | 383.2 |
| C-H | CCc1cccc(N[CH]Br)c1 + [H] (hydrogen atom) | 403.1 |
| C-H | [CH2]Cc1cccc(NCBr)c1 + [H] (hydrogen atom) | 426.3 |
| C-C | [CH2]C (ethyl radical) + BrCNc1c[c]ccc1 | 429.4 |
| C-N | CCc1c[c]ccc1 + [NH]CBr | 434.5 |
| C-H | CCc1c[c]cc(NCBr)c1 + [H] (hydrogen atom) | 471.3 |
| C-H | CCc1[c]c(NCBr)ccc1 + [H] (hydrogen atom) | 471.3 |
| C-H | CCc1cc[c]c(NCBr)c1 + [H] (hydrogen atom) | 474.5 |
| C-H | CCc1[c]ccc(NCBr)c1 + [H] (hydrogen atom) | 475.3 |

**CC(C=O)CCCc1ccccc1**

| bond | radicals formed | bond dissociation enthalpy (kJ/mol) |
| --- | --- | --- |
| C-C | [CH2]CC(C)C=O + [CH2]c1ccccc1 (benzyl radical) | 325.2 |
| C-C | C[CH]C=O + [CH2]CCc1ccccc1 | 329.0 |
| C-C | [CH3] (methyl radical) + O=C[CH]CCCc1ccccc1 | 332.4 |
| C-C | C[CH]CCCc1ccccc1 + [CH]=O (formyl radical) | 342.1 |
| C-H | C[C](C=O)CCCc1ccccc1 + [H] (hydrogen atom) | 357.0 |
| C-H | CC(C=O)CC[CH]c1ccccc1 + [H] (hydrogen atom) | 364.6 |
| C-H | CC([C]=O)CCCc1ccccc1 + [H] (hydrogen atom) | 371.6 |
| C-C | [CH2]C(C)C=O + [CH2]Cc1ccccc1 | 376.3 |
| C-H | CC([CH]CCc1ccccc1)C=O + [H] (hydrogen atom) | 408.7 |
| C-H | CC(C=O)C[CH]Cc1ccccc1 + [H] (hydrogen atom) | 413.1 |
| C-H | [CH2]C(C=O)CCCc1ccccc1 + [H] (hydrogen atom) | 425.2 |
| C-C | [CH2]CCC(C)C=O + [c]1ccccc1 (phenyl radical) | 431.7 |
| C-H | CC(C=O)CCCc1[c]cccc1 + [H] (hydrogen atom) | 470.2 |
| C-H | CC(C=O)CCCc1c[c]ccc1 + [H] (hydrogen atom) | 470.3 |
| C-H | CC(C=O)CCCc1cc[c]cc1 + [H] (hydrogen atom) | 472.3 |